# Computed electron affinities of radicals (gas phase, 298.15 K, ±0.5 kcal/mol)

| radical | anion | electron affinity (kcal/mol) |
| --- | --- | --- |
| [CH2]C(=O)CC(C)C(F)(F)F | [CH2-]C(=O)CC(C)C(F)(F)F | 51.5 |
| CC(=O)[CH]C(C)C(F)(F)F | CC(=O)[CH-]C(C)C(F)(F)F | 50.5 |
| [CH2]C(=O)CC(C)C1CC1 | [CH2-]C(=O)CC(C)C1CC1 | 44.4 |
| CC(=O)[CH]C(C)C1CC1 | CC(=O)[CH-]C(C)C1CC1 | 42.0 |
| [CH2]C(=O)CC(C)N(C)C | [CH2-]C(=O)CC(C)N(C)C | 45.1 |
| CC(=O)[CH]C(C)N(C)C | CC(=O)[CH-]C(C)N(C)C | 44.7 |
| [CH2]C(=O)CC(C)NC(C)=O | [CH2-]C(=O)CC(C)NC(C)=O | 57.4 |
| CC(=O)[CH]C(C)NC(C)=O | CC(=O)[CH-]C(C)NC(C)=O | 55.6 |
| CC(=O)CC(C)[N]C(C)=O | CC(=O)CC(C)[N-]C(C)=O | 68.0 |
| [CH2]C(=O)NC(C)CC(C)=O | [CH2-]C(=O)NC(C)CC(C)=O | 41.7 |
| CC(=O)CC(C)OP([O])(=O)O | CC(=O)CC(C)OP(=O)([O-])O | 102.6 |
| CC(=O)CC(C)P([O])(=O)O | CC(=O)CC(C)P(=O)([O-])O | 99.4 |